## Reaction enthalpies from bond strengths (calculated, isolated molecules, 298.15 K, bond dissociation enthalpies in kcal/mol, ±0.5 kcal/mol)

CC(C)c1ccc(C#N)o1 + hydrogen fluoride, F -> N#Cc1ccc(F)o1 + propane, CCC
Broken: C-C in CC(C)c1ccc(C#N)o1 112.0, F-H in hydrogen fluoride, F 136.3
Formed: C-F in N#Cc1ccc(F)o1 130.5, C-H in propane, CCC 98.4
ΔH = 248.3 - 228.9 = 19.4 kcal/mol

CC(C)c1ccc(C(=O)O)o1 + chloromethane, CCl -> Cc1ccc(C(C)C)o1 + O=C(O)Cl
Broken: C-C in CC(C)c1ccc(C(=O)O)o1 113.3, C-Cl in chloromethane, CCl 83.6
Formed: C-C in Cc1ccc(C(C)C)o1 112.6, C-Cl in O=C(O)Cl 84.1
ΔH = 196.9 - 196.7 = 0.2 kcal/mol